Computed electron affinities of radicals (isolated molecules, 298.15 K, machine-learned potential, ±2 kJ/mol):

| radical | anion | electron affinity (kJ/mol) |
| --- | --- | --- |
| [CH2]C(=O)Nc1coc(Br)n1 | [CH2-]C(=O)Nc1coc(Br)n1 | 200.4 |
| CC(=O)[N]c1coc(Br)n1 | CC(=O)[N-]c1coc(Br)n1 | 289.4 |
| [CH2]C(=O)Nc1coc(C(C)C)n1 | [CH2-]C(=O)Nc1coc(C(C)C)n1 | 177.1 |
| CC(=O)[N]c1coc(C(C)C)n1 | CC(=O)[N-]c1coc(C(C)C)n1 | 254.7 |
| [CH2]C(=O)Nc1coc(C(F)(F)F)n1 | [CH2-]C(=O)Nc1coc(C(F)(F)F)n1 | 212.5 |
| CC(=O)[N]c1coc(C(F)(F)F)n1 | CC(=O)[N-]c1coc(C(F)(F)F)n1 | 309.2 |
| [CH2]C(=O)Nc1coc(C(N)=O)n1 | [CH2-]C(=O)Nc1coc(C(N)=O)n1 | 207.4 |
| CC(=O)[N]c1coc(C(N)=O)n1 | CC(=O)[N-]c1coc(C(N)=O)n1 | 298.4 |
| CC(=O)Nc1coc(C([NH])=O)n1 | CC(=O)Nc1coc(C([NH-])=O)n1 | 322.1 |
| [CH2]C(=O)Nc1coc(CN)n1 | [CH2-]C(=O)Nc1coc(CN)n1 | 185.2 |
| CC(=O)[N]c1coc(CN)n1 | CC(=O)[N-]c1coc(CN)n1 | 264.5 |
| CC(=O)Nc1coc(C[NH])n1 | CC(=O)Nc1coc(C[NH-])n1 | 117.4 |
| [CH2]C(=O)Nc1coc(F)n1 | [CH2-]C(=O)Nc1coc(F)n1 | 199.3 |
| CC(=O)[N]c1coc(F)n1 | CC(=O)[N-]c1coc(F)n1 | 284.8 |
| [CH2]C(=O)Nc1coc(NC(C)=O)n1 | [CH2-]C(=O)Nc1coc(NC(C)=O)n1 | 199.9 |
| CC(=O)[N]c1coc(NC(C)=O)n1 | CC(=O)[N-]c1coc(NC(C)=O)n1 | 277.4 |
| CC(=O)[N]c1nc(NC(C)=O)co1 | CC(=O)[N-]c1nc(NC(C)=O)co1 | 268.7 |
| [CH2]C(=O)Nc1nc(NC(C)=O)co1 | [CH2-]C(=O)Nc1nc(NC(C)=O)co1 | 210.0 |
| [CH2]C(=O)Nc1coc(O)n1 | [CH2-]C(=O)Nc1coc(O)n1 | 185.1 |
| CC(=O)[N]c1coc(O)n1 | CC(=O)[N-]c1coc(O)n1 | 259.0 |
| CC(=O)Nc1coc([O])n1 | CC(=O)Nc1coc([O-])n1 | 247.9 |